Tautomers (calculated, gas phase, 298.15 K, ±0.016 eV):

| tautomer A | tautomer B | ΔH (A to B) (eV) | ΔG (A to B) (eV) |
| --- | --- | --- | --- |
| N=C1C=CC(O)=CC1 | Nc1ccc(O)cc1 | -1.086 | -1.072 |
| NC1=CCC(=O)C=C1 | Nc1ccc(O)cc1 | -0.725 | -0.701 |
| N=C1C=CC(=O)CC1 | Nc1ccc(O)cc1 | -0.660 | -0.658 |
| O=C1C=CC(CO)=CC1 | OCc1ccc(O)cc1 | -0.738 | -0.719 |
| O=C1C=CC(Br)=CC1 | Oc1ccc(Br)cc1 | -0.796 | -0.766 |
| O=C1C=CC(Cl)=CC1 | Oc1ccc(Cl)cc1 | -0.791 | -0.760 |
| O=C1C=CC(F)=CC1 | Oc1ccc(F)cc1 | -0.768 | -0.736 |
| O=C1C=CC(=O)CC1 | Oc1ccc(O)cc1 | -0.391 | -0.373 |
| O=C1C=CC(O)=CC1 | Oc1ccc(O)cc1 | -0.714 | -0.673 |